## Computed acidities of FC(F)c1nnn[nH]1 (gas phase, 298.15 K, ±1.9 kJ/mol)

ion formed: atom | deprotonation enthalpy (kJ/mol)
- FC(F)c1nnn[n-]1: N | 1340